Relaxed molecules, computed positions (Å). Atoms in no particular order

| atom | x (Å) | y (Å) | z (Å) |
| --- | --- | --- | --- |
| H1 | 4.131 | 0.243 | -2.522 |
| H2 | -4.398 | -1.137 | 0.698 |
| H3 | 2.805 | 0.986 | 0.146 |
| S4 | 5.524 | 1.398 | -0.977 |
| C5 | 0.536 | -0.156 | -0.722 |
| C6 | -3.548 | -0.655 | 1.148 |
| C7 | -3.470 | -0.048 | 2.436 |
| C8 | -2.317 | -0.512 | 0.570 |
| C9 | -2.204 | 0.420 | 2.551 |
| C10 | 2.882 | 0.567 | -0.852 |
| H11 | -1.678 | 0.943 | 3.327 |
| H12 | 1.779 | -0.487 | -2.391 |
| H13 | 0.464 | 0.265 | 0.272 |
| C14 | 4.043 | 0.656 | -1.526 |
| H15 | 5.070 | 1.785 | 0.220 |
| C16 | 1.705 | -0.066 | -1.392 |
| H17 | -2.610 | -1.449 | -1.299 |
| O18 | -1.486 | 0.148 | 1.429 |
| C19 | -1.848 | -0.940 | -0.722 |
| H20 | -0.504 | -1.201 | -2.283 |
| C21 | -0.628 | -0.793 | -1.286 |
| H22 | -4.248 | 0.030 | 3.175 |

SMILES: S/C=C/C=C/C=C\c1ccco1

| atom | x (Å) | y (Å) | z (Å) |
| --- | --- | --- | --- |
| C1 | 2.530 | 2.296 | 1.333 |
| C2 | -1.085 | -1.343 | 1.321 |
| H3 | -0.724 | 0.393 | -1.675 |
| H4 | 1.438 | 0.496 | -1.299 |
| C5 | 2.475 | 1.793 | 0.040 |
| C6 | -1.118 | -0.347 | -0.989 |
| C7 | 1.461 | 0.910 | -0.301 |
| H8 | -3.064 | -0.581 | -1.827 |
| C9 | 0.586 | 1.030 | 1.926 |
| H10 | -1.718 | -2.131 | 0.926 |
| H11 | 1.652 | 2.315 | 3.285 |
| H12 | -1.658 | -0.812 | 2.083 |
| C13 | -1.755 | -1.904 | -2.769 |
| Cl14 | 3.794 | 3.398 | 1.767 |
| H15 | -0.141 | 0.744 | 2.673 |
| H16 | -2.571 | -1.938 | -0.842 |
| H17 | 3.224 | 2.083 | -0.683 |
| C18 | -2.209 | -1.207 | -1.563 |
| C19 | -1.353 | -2.463 | -3.757 |
| C20 | -0.607 | -0.404 | 0.250 |
| C21 | 0.490 | 0.522 | 0.627 |
| H22 | -1.003 | -2.960 | -4.628 |
| H23 | -0.236 | -1.808 | 1.822 |
| C24 | 1.593 | 1.918 | 2.283 |

SMILES: C#CC/C=C(\C)c1ccc(Cl)cc1